One bond to hydrogen stretched or pressed, calculated positions (Å) and forces (eV/Å, ±0.009). Atoms in the order of the SMILES, hydrogens last

molecule	bond	relaxed length (Å)	length (Å)	force on H, away from its neighbour (eV/Å)	energy above the relaxed shape (eV)
CC(=O)[C@@H]1CCC=C[C@@H]1F	C1–H11	1.09	1.30	-3.95	0.53

# CC(=O)[C@@H]1CCC=C[C@@H]1F

21
positions, forces
C -0.72 2.05 1.90 -2.66 0.80 -1.88
C -0.40 0.58 1.77 -0.18 -0.02 -0.20
O -0.19 -0.12 2.74 0.01 0.07 0.04
C -0.36 0.00 0.36 0.03 -0.01 0.00
C 0.15 -1.44 0.33 -0.01 0.00 -0.01
C -0.02 -2.02 -1.06 -0.01 0.04 0.00
C 0.49 -1.08 -2.12 0.01 -0.04 -0.01
C 0.71 0.21 -1.90 0.00 0.00 -0.01
C 0.44 0.87 -0.59 -0.04 0.01 0.00
F 1.67 1.19 0.02 0.02 0.01 0.01
H -1.75 2.37 1.17 3.12 -0.97 2.22
H 0.14 2.63 1.55 -0.14 0.06 -0.13
H -0.91 2.28 2.94 -0.17 0.05 -0.06
H -1.40 0.02 0.00 0.00 0.00 0.00
H -0.38 -2.03 1.08 0.00 0.00 0.00
H 1.20 -1.43 0.62 0.01 -0.01 0.00
H 0.51 -2.97 -1.14 0.01 -0.01 0.00
H -1.07 -2.24 -1.26 0.00 0.00 0.00
H 0.68 -1.49 -3.10 -0.01 0.01 0.01
H 1.11 0.84 -2.69 0.00 0.00 0.01
H -0.06 1.83 -0.74 0.01 -0.01 0.00